# Computed electron affinities of radicals (isolated molecules, 298.15 K, ±3 kJ/mol)

radical	anion	electron affinity (kJ/mol)
CC(OC(O)C=Cc1c(C(C)(C)C)nnc([NH])c1F)c1nnco1	CC(OC(O)C=Cc1c(C(C)(C)C)nnc([NH-])c1F)c1nnco1	271
CC(OC([O])C=Cc1c(C(C)(C)C)nnc(N)c1F)c1nnco1	CC(OC([O-])C=Cc1c(C(C)(C)C)nnc(N)c1F)c1nnco1	309